Isomers, computed (gas phase, 298.15 K):

C11H10N6O5S (±1.4 kJ/mol):

| isomer | ΔH relative to the lowest isomer listed (kJ/mol) |
| --- | --- |
| COC(=O)/C(=N\O)c1ccc(C(=O)N(CO)c2cnsn2)nn1 | 0 |
| COC(=O)/C(=N/O)c1ccc(C(=O)N(CO)c2cnsn2)nn1 | 8 |

C11H16S (±0.9 kJ/mol):

| isomer | ΔH relative to the lowest isomer listed (kJ/mol) |
| --- | --- |
| C=C/C=C/S[C@H](C=C)C1CCC1 | 0 |
| C=C/C=C\S[C@H](C=C)C1CCC1 | 0 |

C14H21N3S (±1.2 kJ/mol):

| isomer | ΔH relative to the lowest isomer listed (kJ/mol) |
| --- | --- |
| C=C[C@]1(NCc2csnn2)CC[C@H]2CCC[C@@H]2C1 | 0 |
| C=C[C@]1(NCc2csnn2)CC[C@@H]2CCC[C@H]2C1 | 2 |
| C=C[C@]1(NCc2csnn2)CC[C@H]2CCC[C@H]2C1 | 6 |
| C=C[C@]1(NCc2csnn2)CC[C@@H]2CCC[C@@H]2C1 | 11 |

C16H11N5O (±4 kJ/mol):

| isomer | ΔH relative to the lowest isomer listed (kJ/mol) |
| --- | --- |
| O=C(Nc1[nH]nc2nccnc12)c1ccc2ccccc2c1 | 0 |
| O=C(Nc1ccc2ccccc2c1)n1nnc2cccnc21 | 13 |
| O=C(Cc1cc2c[nH]cc2nn1)c1cccc2nnccc12 | 226 |

C7H10F3NO2 (±1 kJ/mol):

| isomer | ΔH relative to the lowest isomer listed (kJ/mol) |
| --- | --- |
| CC(=O)OCN(C)/C=C/C(F)(F)F | 0 |
| CC(=O)OCN(C)/C=C\C(F)(F)F | 22 |

C10H18BNO5 (±1.1 kJ/mol):

| isomer | ΔH relative to the lowest isomer listed (kJ/mol) |
| --- | --- |
| O=[N+]([O-])[C@]1(B(O)O)C[C@@H]1C[C@H]1CCCCCO1 | 0 |
| O=[N+]([O-])[C@]1(B(O)O)C[C@H]1C[C@@H]1CCCCCO1 | 2 |
| O=[N+]([O-])[C@]1(B(O)O)C[C@@H]1C[C@@H]1CCCCCO1 | 5 |
| O=[N+]([O-])[C@]1(B(O)O)C[C@H]1C[C@H]1CCCCCO1 | 23 |